Geometry and vibrations, computed (gas phase, Å, at the energy minimum):

**NNc1cc(S(=O)(=O)c2c[nH]c([C@H](O)Oc3csnn3)n2)ns1, C9H9N7O4S3**

Frequencies (harmonic, cm-1): 12, 13, 20, 34, 72, 78, 93, 102, 126, 135, 149, 176, 200, 215, 241, 265, 283, 294, 318, 333, 349, 355, 386, 445, 481, 496, 508, 529, 540, 544, 566, 584, 613, 627, 669, 670, 689, 692, 718, 735, 738, 756, 768, 815, 826, 828, 833, 846, 902, 923, 942, 948, 991, 1017, 1036, 1108, 1114, 1147, 1175, 1181, 1194, 1223, 1249, 1277, 1280, 1324, 1333, 1354, 1369, 1382, 1390, 1394, 1460, 1466, 1477, 1505, 1548, 1558, 1575, 1587, 1687, 3081, 3248, 3277, 3298, 3481, 3546, 3565, 3600, 3698
Zero-point energy: 133.9 kcal/mol
Entropy at 298.15 K (vibrations below 60 cm^-1 counted as 60): 632.6 J/(mol K)
Rotational constants (GHz): 0.347, 0.097, 0.087

32
C9H9N7O4S3
N -1.328 4.998 -3.127
N -0.410 4.787 -2.076
C -0.809 3.807 -1.191
C -0.321 3.528 0.063
C -0.999 2.397 0.565
S -0.676 1.736 2.178
O -1.899 1.676 2.916
O 0.456 2.452 2.678
C -0.233 0.088 1.839
C -0.985 -1.014 2.141
N -0.252 -2.072 1.688
C 0.879 -1.570 1.131
C 1.956 -2.382 0.476
O 3.030 -1.593 0.187
O 1.463 -2.929 -0.779
C 0.886 -4.133 -0.722
C 0.820 -5.007 -1.783
S -0.024 -6.358 -1.253
N -0.246 -5.768 0.281
N 0.279 -4.586 0.409
N 0.931 -0.263 1.205
N -1.913 1.823 -0.183
S -2.025 2.663 -1.597
H -0.812 5.237 -3.961
H -1.973 5.746 -2.907
H -0.056 5.620 -1.627
H 0.456 4.059 0.587
H -1.939 -1.109 2.625
H -0.482 -3.056 1.690
H 2.265 -3.228 1.091
H 2.731 -0.673 0.225
H 1.230 -4.878 -2.768

**CO/N=C/c1nc([C@H](/C=C/N)OC)ns1, C8H12N4O2S**

Frequencies (harmonic, cm-1): 26, 32, 52, 65, 79, 104, 125, 142, 162, 168, 207, 217, 247, 292, 304, 341, 354, 358, 392, 401, 459, 529, 589, 617, 636, 678, 726, 758, 800, 830, 844, 944, 963, 969, 979, 1006, 1065, 1109, 1131, 1176, 1184, 1184, 1199, 1216, 1242, 1254, 1296, 1321, 1329, 1337, 1352, 1412, 1469, 1476, 1479, 1492, 1500, 1512, 1515, 1536, 1650, 1657, 1739, 3001, 3016, 3048, 3060, 3130, 3143, 3162, 3166, 3170, 3174, 3568, 3675
Zero-point energy: 130.9 kcal/mol
Entropy at 298.15 K (vibrations below 60 cm^-1 counted as 60): 546.5 J/(mol K)
Rotational constants (GHz): 0.936, 0.230, 0.212

27
C8H12N4O2S
C -2.257 1.667 -5.318
O -1.464 0.737 -4.588
N -1.508 1.071 -3.253
C -0.813 0.260 -2.548
C -0.749 0.474 -1.113
N -0.067 -0.305 -0.311
C -0.201 0.164 0.968
C 0.485 -0.545 2.110
C 1.951 -0.644 1.868
C 2.841 -0.085 2.694
N 4.216 -0.040 2.494
O -0.031 -1.858 2.261
C -1.406 -1.869 2.585
N -0.936 1.232 1.183
S -1.527 1.751 -0.268
H -1.873 2.677 -5.189
H -3.294 1.619 -4.994
H -2.173 1.363 -6.357
H -0.270 -0.576 -2.975
H 0.287 0.042 3.013
H 2.262 -1.174 0.976
H 2.503 0.445 3.576
H 4.563 -0.710 1.827
H 4.762 -0.038 3.337
H -2.020 -1.482 1.768
H -1.604 -1.273 3.481
H -1.675 -2.904 2.773

**CO/N=C/c1nc([C@H](/C=C\N)OC)ns1, C8H12N4O2S**

Frequencies (harmonic, cm-1): 30, 40, 62, 80, 96, 115, 133, 147, 166, 173, 203, 208, 259, 292, 300, 338, 354, 382, 467, 478, 507, 544, 604, 631, 665, 690, 712, 733, 744, 795, 862, 940, 952, 972, 991, 1025, 1040, 1106, 1109, 1173, 1184, 1184, 1192, 1216, 1244, 1254, 1274, 1317, 1325, 1326, 1387, 1439, 1468, 1473, 1481, 1492, 1499, 1515, 1518, 1538, 1648, 1680, 1721, 2962, 3005, 3050, 3074, 3132, 3145, 3157, 3167, 3184, 3220, 3533, 3669
Zero-point energy: 131.2 kcal/mol
Entropy at 298.15 K (vibrations below 60 cm^-1 counted as 60): 537.0 J/(mol K)
Rotational constants (GHz): 0.972, 0.266, 0.224

27
C8H12N4O2S
C -5.386 1.044 -1.807
O -4.511 0.218 -1.045
N -3.220 0.658 -1.224
C -2.393 -0.034 -0.535
C -0.982 0.298 -0.619
N -0.060 -0.329 0.073
C 1.161 0.218 -0.227
C 2.375 -0.310 0.509
C 2.447 0.279 1.887
C 1.750 -0.187 2.929
N 0.861 -1.256 2.888
O 3.577 -0.010 -0.147
C 3.742 -0.728 -1.352
N 1.223 1.197 -1.098
S -0.310 1.519 -1.613
H -5.343 2.071 -1.452
H -5.124 1.002 -2.862
H -6.378 0.634 -1.649
H -2.703 -0.855 0.103
H 2.239 -1.399 0.587
H 3.121 1.113 2.010
H 1.901 0.252 3.907
H 0.328 -1.326 2.033
H 0.277 -1.338 3.700
H 3.675 -1.805 -1.174
H 3.000 -0.437 -2.098
H 4.733 -0.489 -1.726

**CO/N=C\c1nc([C@H](/C=C/N)OC)ns1, C8H12N4O2S**

Frequencies (harmonic, cm-1): 27, 34, 59, 72, 92, 104, 117, 133, 176, 184, 204, 220, 234, 300, 312, 350, 365, 378, 399, 475, 486, 560, 590, 622, 645, 686, 751, 772, 814, 846, 863, 900, 921, 970, 982, 1012, 1060, 1114, 1135, 1158, 1184, 1184, 1210, 1218, 1226, 1258, 1299, 1307, 1329, 1337, 1356, 1404, 1456, 1471, 1472, 1491, 1496, 1515, 1519, 1527, 1655, 1655, 1732, 2998, 3017, 3052, 3063, 3136, 3142, 3162, 3165, 3167, 3216, 3569, 3677
Zero-point energy: 131.2 kcal/mol
Entropy at 298.15 K (vibrations below 60 cm^-1 counted as 60): 540.3 J/(mol K)
Rotational constants (GHz): 1.142, 0.233, 0.221

27
C8H12N4O2S
C 1.708 -4.055 3.855
O 1.255 -3.128 2.873
N -0.093 -3.334 2.648
C -0.541 -2.525 1.759
C 0.207 -1.509 1.039
N -0.381 -0.741 0.146
C 0.547 0.107 -0.377
C 0.156 1.103 -1.430
C -0.987 1.954 -0.981
C -0.899 3.287 -0.920
N -1.871 4.145 -0.423
O -0.155 0.338 -2.589
C -0.235 1.138 -3.748
N 1.789 0.043 0.057
S 1.874 -1.137 1.194
H 2.763 -3.841 3.991
H 1.168 -3.908 4.787
H 1.572 -5.074 3.501
H -1.591 -2.619 1.523
H 1.033 1.730 -1.625
H -1.893 1.436 -0.690
H 0.022 3.781 -1.208
H -2.793 3.746 -0.358
H -1.886 5.058 -0.843
H 0.729 1.609 -3.965
H -0.504 0.478 -4.568
H -0.993 1.918 -3.647

**C=C[C@H](CC#N)S/C=C/c1ccccc1, C13H13NS**

Frequencies (harmonic, cm-1): 16, 30, 47, 74, 92, 110, 130, 146, 203, 245, 266, 282, 307, 362, 375, 408, 438, 477, 506, 528, 594, 627, 648, 700, 754, 798, 830, 838, 848, 854, 876, 928, 942, 946, 979, 987, 995, 1005, 1017, 1019, 1033, 1050, 1101, 1147, 1174, 1200, 1217, 1224, 1239, 1267, 1316, 1321, 1335, 1339, 1362, 1374, 1457, 1481, 1481, 1532, 1621, 1649, 1653, 1687, 2296, 3060, 3070, 3118, 3152, 3156, 3161, 3171, 3174, 3182, 3191, 3199, 3210, 3245
Zero-point energy: 139.9 kcal/mol
Entropy at 298.15 K (vibrations below 60 cm^-1 counted as 60): 518.4 J/(mol K)
Rotational constants (GHz): 1.032, 0.226, 0.217

28
C13H13NS
C 2.397 0.601 -2.324
C 1.790 -0.501 -2.765
C 0.327 -0.641 -3.050
C -0.474 0.661 -3.034
C -0.041 1.597 -4.073
N 0.296 2.324 -4.906
S -0.426 -1.851 -1.905
C -0.143 -1.049 -0.379
C -1.045 -1.071 0.613
C -0.842 -0.534 1.961
C 0.406 -0.106 2.430
C 0.538 0.424 3.705
C -0.570 0.528 4.543
C -1.811 0.093 4.095
C -1.943 -0.434 2.816
H 3.460 0.600 -2.133
H 1.874 1.533 -2.164
H 2.366 -1.405 -2.914
H 0.200 -1.123 -4.022
H -1.527 0.435 -3.190
H -0.391 1.146 -2.060
H 0.833 -0.593 -0.260
H -2.017 -1.513 0.419
H 1.282 -0.199 1.802
H 1.509 0.749 4.051
H -0.461 0.934 5.538
H -2.676 0.165 4.739
H -2.911 -0.769 2.468